Computed reaction enthalpies from bond strengths (isolated molecules, 298.15 K, bond dissociation enthalpies in kcal/mol, from a machine-learned potential, ±0.5 kcal/mol)

CCCC(=O)N=[N+]=[N-] + hydrogen peroxide (OO) -> [N-]=[N+]=NC(=O)CCCO + water (O)
Broken: C-H in CCCC(=O)N=[N+]=[N-] 101.8, O-O in hydrogen peroxide (OO) 50.1
Formed: C-O in [N-]=[N+]=NC(=O)CCCO 95.1, H-O in water (O) 118.6
ΔH = 151.9 - 213.7 = -61.8 kcal/mol

CN(C)CC(=O)N=[N+]=[N-] + hydrogen bromide (Br) -> CN(C)CBr + [N-]=[N+]=NC=O
Broken: C-C in CN(C)CC(=O)N=[N+]=[N-] 80.3, Br-H in hydrogen bromide (Br) 87.2
Formed: C-Br in CN(C)CBr 69.2, C-H in [N-]=[N+]=NC=O 94.9
ΔH = 167.5 - 164.1 = 3.4 kcal/mol

N#CCCC(=O)N=[N+]=[N-] + ammonia (N) -> [N-]=[N+]=NC(=O)CCN + hydrogen cyanide (C#N)
Broken: C-C in N#CCCC(=O)N=[N+]=[N-] 119.9, N-H in ammonia (N) 107.2
Formed: C-N in [N-]=[N+]=NC(=O)CCN 86.9, C-H in hydrogen cyanide (C#N) 126.3
ΔH = 227.1 - 213.2 = 13.9 kcal/mol

[N-]=[N+]=NC(=O)CC1CC1 + chloromethane (CCl) -> CC(=O)N=[N+]=[N-] + chloromethylcyclopropane (ClCC1CC1)
Broken: C-C in [N-]=[N+]=NC(=O)CC1CC1 87.1, C-Cl in chloromethane (CCl) 83.6
Formed: C-C in CC(=O)N=[N+]=[N-] 90.8, C-Cl in chloromethylcyclopropane (ClCC1CC1) 82.3
ΔH = 170.7 - 173.1 = -2.4 kcal/mol

[N-]=[N+]=NC(=O)CC=O + water (O) -> [N-]=[N+]=NC(=O)CO + formaldehyde (C=O)
Broken: C-C in [N-]=[N+]=NC(=O)CC=O 76.2, O-H in water (O) 118.6
Formed: C-O in [N-]=[N+]=NC(=O)CO 89.6, C-H in formaldehyde (C=O) 88.1
ΔH = 194.8 - 177.7 = 17.1 kcal/mol